Calculated reaction energies (gas phase, 298.15 K, ±0.6 kcal/mol)

| reaction | type | heat of reaction (kcal/mol) | ΔG (kcal/mol) |
| --- | --- | --- | --- |
| CC#CC(F)CC(F)F + C ⇌ C#CC + CC(F)CC(F)F | exchange of groups with methane | 1.1 | 1.0 |
| CC#CC(F)CC(F)F + C ⇌ CC#CC(F)CC + FCF | exchange of groups with methane | 8.3 | 6.6 |
| CC#CC(F)CC(F)F + ClCl ⇌ CC#CC(F)(Cl)CC(F)F + Cl | chlorination of a saturated carbon | -26.8 | -25.9 |
| CC#CC(F)CC(F)F + [H][H] ⇌ CC=CC(F)CC(F)F | hydrogenation of the C#C bond to C=C | -41.8 | -32.2 |
| CC#CC(F)CC(F)F + ClCl ⇌ CC#CC(F)C(Cl)C(F)F + Cl | chlorination of a saturated carbon | -24.5 | -23.6 |